Calculated effects of one substituent (isolated molecules, 298.15 K, machine-learned potential, ±2 kJ/mol)

Bond dissociation enthalpy:

substituent: molecule; product; bond dissociation enthalpy (kJ/mol)
- methoxy: COC(CO)CC1CCC1; CO[CH]CC1CCC1 + [CH2]O; 350.6
- hydroxy: OCC(O)CC1CCC1; [CH2]O + O[CH]CC1CCC1; 356.9
- cyclobutyl: OCC(CC1CCC1)C1CCC1; [CH2]O + [CH](CC1CCC1)C1CCC1; 354.7
- hydroxymethyl: OCC(CO)CC1CCC1; [CH2]O + OC[CH]CC1CCC1; 363.7
- H: OCCCC1CCC1; [CH2]O + [CH2]CC1CCC1; 360.8
- methylthio: CSC(CO)CC1CCC1; CS[CH]CC1CCC1 + [CH2]O; 337.7
- cyanomethyl: N#CCC(CO)CC1CCC1; N#CC[CH]CC1CCC1 + [CH2]O; 364.9

Deprotonation enthalpy:

substituent: molecule; product; deprotonation enthalpy (kJ/mol)
- cyano: N#CC1CCN(C(=O)O)C1; N#C[C-]1CCN(C(=O)O)C1; 1520.1
- nitro: O=C(O)N1CCC([N+](=O)[O-])C1; O=C(O)N1CC[C-]([N+](=O)[O-])C1; 1448.5
- formyl: O=CC1CCN(C(=O)O)C1; O=C[C-]1CCN(C(=O)O)C1; 1483.0
- methoxycarbonyl: COC(=O)C1CCN(C(=O)O)C1; COC(=O)[C-]1CCN(C(=O)O)C1; 1513.5
- acetyl: CC(=O)C1CCN(C(=O)O)C1; CC(=O)[C-]1CCN(C(=O)O)C1; 1497.7
- carboxy: O=C(O)C1CCN(C(=O)O)C1; O=C(O)[C-]1CCN(C(=O)O)C1; 1499.9
- methylsulfonyl: CS(=O)(=O)C1CCN(C(=O)O)C1; CS(=O)(=O)[C-]1CCN(C(=O)O)C1; 1503.6
- carbamoyl: NC(=O)C1CCN(C(=O)O)C1; NC(=O)[C-]1CCN(C(=O)O)C1; 1526.7

- 4-(trifluoromethyl)phenyl: NC(=O)CCC(=O)c1ccc(C(F)(F)F)cc1; NC(=O)C[CH-]C(=O)c1ccc(C(F)(F)F)cc1; 1412.6
- carbamoyl: NC(=O)CCC(=O)C(N)=O; NC(=O)C[CH-]C(=O)C(N)=O; 1407.6
- dimethylamino: CN(C)C(=O)CCC(N)=O; CN(C)C(=O)[CH-]CC(N)=O; 1505.7
- hydroxy: NC(=O)CCC(=O)O; NC(=O)C[CH-]C(=O)O; 1481.2
- methyl: CC(=O)CCC(N)=O; CC(=O)[CH-]CC(N)=O; 1465.0
- cyclopropyl: NC(=O)CCC(=O)C1CC1; NC(=O)C[CH-]C(=O)C1CC1; 1462.7
- silyl: NC(=O)CCC(=O)[SiH3]; NC(=O)C[CH-]C(=O)[SiH3]; 1416.2
- aminomethyl: NCC(=O)CCC(N)=O; NCC(=O)[CH-]CC(N)=O; 1449.6
- acetamido: CC(=O)NC(=O)CCC(N)=O; CC(=O)NC(=O)[CH-]CC(N)=O; 1445.1
- H: NC(=O)CCC=O; NC(=O)C[CH-]C=O; 1452.7
- mercapto: NC(=O)CCC(=O)S; NC(=O)C[CH-]C(=O)S; 1440.8